Tautomeric equilibria (computed, isolated molecules, 298.15 K, ±0.018 eV)

tautomer A                   tautomer B                   ΔH (A to B) (eV)  ΔG (A to B) (eV)
CC(=O)OCC(C)(C)O             C=C(O)OCC(C)(C)O             1.127             1.127
CC(=O)OCC(C)(C)S             C=C(O)OCC(C)(C)S             1.121             1.143
CC(=O)OCC(C)(C)[N+](=O)[O-]  C=C(O)OCC(C)(C)[N+](=O)[O-]  1.129             1.147